Bonds broken and formed (computed, isolated molecules, 298.15 K, bond dissociation enthalpies in kcal/mol, from a machine-learned potential, ±0.6 kcal/mol)

O=[N+]([O-])c1nc2ccc(C3CC3)cc2[nH]1 + ammonia (N) → Nc1nc2ccc(C3CC3)cc2[nH]1 + O=[NH+][O-]; broken C-N in O=[N+]([O-])c1nc2ccc(C3CC3)cc2[nH]1 72.4, N-H in ammonia (N) 107.2; formed C-N in Nc1nc2ccc(C3CC3)cc2[nH]1 111.3, N-H in O=[NH+][O-] 70.4; ΔH 179.6 - 181.7 = -2.1 kcal/mol

O=C(CCc1ccccc1)OCC(F)(F)F + hydrogen peroxide (OO) → benzyl alcohol (OCc1ccccc1) + O=C(CO)OCC(F)(F)F; broken C-C in O=C(CCc1ccccc1)OCC(F)(F)F 74.7, O-O in hydrogen peroxide (OO) 50.1; formed C-O in benzyl alcohol (OCc1ccccc1) 81.3, C-O in O=C(CO)OCC(F)(F)F 90.3; ΔH 124.8 - 171.6 = -46.8 kcal/mol

CSC(C=O)C=Cc1ccc(N)cc1 + chloromethane (CCl) → CSC(C)C=O + Nc1ccc(C=CCl)cc1; broken C-C in CSC(C=O)C=Cc1ccc(N)cc1 84.0, C-Cl in chloromethane (CCl) 83.6; formed C-C in CSC(C)C=O 73.3, C-Cl in Nc1ccc(C=CCl)cc1 94.7; ΔH 167.6 - 168.0 = -0.4 kcal/mol

Cc1ccc2cc(S)oc2c1 + methane (C) → methanethiol (CS) + Cc1ccc2ccoc2c1; broken S-C in Cc1ccc2cc(S)oc2c1 94.6, C-H in methane (C) 104.7; formed S-C in methanethiol (CS) 74.4, C-H in Cc1ccc2ccoc2c1 119.4; ΔH 199.3 - 193.8 = 5.5 kcal/mol

CC(=O)NC=CCC=O + hydrogen ([H][H]) → C=CNC(C)=O + acetaldehyde (CC=O); broken C-C in CC(=O)NC=CCC=O 97.0, H-H in hydrogen ([H][H]) 104.1; formed C-H in C=CNC(C)=O 112.6, C-H in acetaldehyde (CC=O) 95.3; ΔH 201.1 - 207.9 = -6.8 kcal/mol

COC(=O)CC=Cc1cccc(Br)c1 + hydrogen bromide (Br) → COC(=O)CBr + C=Cc1cccc(Br)c1; broken C-C in COC(=O)CC=Cc1cccc(Br)c1 97.1, Br-H in hydrogen bromide (Br) 87.2; formed C-Br in COC(=O)CBr 62.8, C-H in C=Cc1cccc(Br)c1 111.0; ΔH 184.3 - 173.8 = 10.5 kcal/mol